Computed loss of hydrogen from the alcohol by substituent (gas phase, 298.15 K, ±0.6 kcal/mol)

| substituent | molecule | product | reaction enthalpy (kcal/mol) |
| --- | --- | --- | --- |
| 4-chlorophenyl | O=C(CO)Cc1ccc(Cl)cc1 | O=CC(=O)Cc1ccc(Cl)cc1 + [H][H] | 23.3 |
| 4-nitrophenyl | O=C(CO)Cc1ccc([N+](=O)[O-])cc1 | O=CC(=O)Cc1ccc([N+](=O)[O-])cc1 + [H][H] | 23.5 |
| acetoxy | CC(=O)OCC(=O)CO | CC(=O)OCC(=O)C=O + [H][H] | 23.9 |
| nitro | O=C(CO)C[N+](=O)[O-] | O=CC(=O)C[N+](=O)[O-] + [H][H] | 24.1 |
| bromo | O=C(CO)CBr | O=CC(=O)CBr + [H][H] | 24.1 |
| 2-furyl | O=C(CO)Cc1ccco1 | O=CC(=O)Cc1ccco1 + [H][H] | 24.7 |
| propynyl | CC#CCC(=O)CO | CC#CCC(=O)C=O + [H][H] | 24.8 |
| carbamoyl | NC(=O)CC(=O)CO | NC(=O)CC(=O)C=O + [H][H] | 25.0 |